Computed conformers (gas phase, atoms numbered as in the SMILES, hydrogens last, ±0.1 kcal/mol):

**Cc1nnc(C(=O)c2ccnc3c2N(C#N)C[C@H](NN)C3)o1**

conformer: shape | ΔE (kcal/mol)
1: N4-C5-C6-O7 -163°; C5-C6-C8-C9 -127°; C17-C18-N19-N20 -173°; C18-N19-N20-H32 -151° | 0.00
2: N4-C5-C6-O7 -165°; C5-C6-C8-C9 -130°; C17-C18-N19-N20 77°; C18-N19-N20-H32 30° | 1.22
3: N4-C5-C6-O7 -165°; C5-C6-C8-C9 -131°; C17-C18-N19-N20 177°; C18-N19-N20-H32 -88° | 2.29
4: N4-C5-C6-O7 -164°; C5-C6-C8-C9 -130°; C17-C18-N19-N20 64°; C18-N19-N20-H32 86° | 2.61
5: N4-C5-C6-O7 -178°; C5-C6-C8-C9 -54°; C17-C18-N19-N20 -73°; C18-N19-N20-H32 150° | 3.80

**Cc1nnc([C@H](C)C(=O)Nc2ncns2)s1**

1: N4-C5-C6-C7 -165°; C5-C6-C8-O9 134°; C6-C8-N10-C11 -178°; C8-N10-C11-N12 -179°; hydrogen bond N10-H···N4 2.16 Å | 0.00
2: N4-C5-C6-C7 71°; C5-C6-C8-O9 -148°; C6-C8-N10-C11 177°; C8-N10-C11-N12 179°; hydrogen bond N10-H···N4 2.03 Å | 0.01
3: N4-C5-C6-C7 -159°; C5-C6-C8-O9 133°; C6-C8-N10-C11 -178°; C8-N10-C11-N12 -180°; hydrogen bond N10-H···N4 2.22 Å | 0.04

**Cc1nnc([C@H](C[C@H]2CCc3conc3S2)c2ccsn2)n1CO**

1: N4-C5-C6-C7 42°; C5-C6-C7-C8 80°; C6-C7-C8-C9 -116°; C5-C6-C17-C18 97°; C5-N22-C23-O24 -87°; hydrogen bond O24-H···N21 2.01 Å | 0.00
2: N4-C5-C6-C7 -5°; C5-C6-C7-C8 -68°; C6-C7-C8-C9 140°; C5-C6-C17-C18 -165°; C5-N22-C23-O24 -98°; hydrogen bond O24-H···N21 2.05 Å | 2.16
3: N4-C5-C6-C7 -94°; C5-C6-C7-C8 49°; C6-C7-C8-C9 62°; C5-C6-C17-C18 -81°; C5-N22-C23-O24 -66°; hydrogen bond O24-H···N21 1.98 Å | 3.40
4: N4-C5-C6-C7 -93°; C5-C6-C7-C8 177°; C6-C7-C8-C9 -175°; C5-C6-C17-C18 -86°; C5-N22-C23-O24 -65°; hydrogen bond O24-H···N21 1.94 Å | 3.78
5: N4-C5-C6-C7 22°; C5-C6-C7-C8 177°; C6-C7-C8-C9 174°; C5-C6-C17-C18 60°; C5-N22-C23-O24 97° | 5.07

**Cc1nnc([C@H](C[C@@H]2CCc3conc3S2)c2ccsn2)n1CO**

1: N4-C5-C6-C7 -127°; C5-C6-C7-C8 162°; C6-C7-C8-C9 -75°; C5-C6-C17-C18 -118°; C5-N22-C23-O24 91°; hydrogen bond O24-H···N21 1.98 Å | 0.00
2: N4-C5-C6-C7 -102°; C5-C6-C7-C8 75°; C6-C7-C8-C9 -69°; C5-C6-C17-C18 -79°; C5-N22-C23-O24 -62°; hydrogen bond O24-H···N21 1.98 Å | 0.01
3: N4-C5-C6-C7 -102°; C5-C6-C7-C8 69°; C6-C7-C8-C9 -73°; C5-C6-C17-C18 -82°; C5-N22-C23-O24 -63°; hydrogen bond O24-H···N21 1.97 Å | 0.06
4: N4-C5-C6-C7 -1°; C5-C6-C7-C8 -52°; C6-C7-C8-C9 -56°; C5-C6-C17-C18 -160°; C5-N22-C23-O24 -98°; hydrogen bond O24-H···N21 2.06 Å | 0.69
5: N4-C5-C6-C7 44°; C5-C6-C7-C8 51°; C6-C7-C8-C9 175°; C5-C6-C17-C18 36°; C5-N22-C23-O24 -69° | 0.90